Effects of one substituent (calculated, isolated molecules, 298.15 K, ±2 kJ/mol)

Bond dissociation enthalpy

{"substituent": "tert-butyl", "molecule": "CC(C)c1ccc(C(C)(C)C)s1", "product": "CC(C)c1[c]cc(C(C)(C)C)s1 + [H]", "bond_dissociation_enthalpy_kj_per_mol": 481}
{"substituent": "methylthio", "molecule": "CSc1ccc(C(C)C)s1", "product": "CSc1c[c]c(C(C)C)s1 + [H]", "bond_dissociation_enthalpy_kj_per_mol": 481}
{"substituent": "cyclopropyl", "molecule": "CC(C)c1ccc(C2CC2)s1", "product": "CC(C)c1[c]cc(C2CC2)s1 + [H]", "bond_dissociation_enthalpy_kj_per_mol": 481}
{"substituent": "isopropyl", "molecule": "CC(C)c1ccc(C(C)C)s1", "product": "CC(C)c1[c]cc(C(C)C)s1 + [H]", "bond_dissociation_enthalpy_kj_per_mol": 481}
{"substituent": "acetoxy", "molecule": "CC(=O)Oc1ccc(C(C)C)s1", "product": "CC(=O)Oc1c[c]c(C(C)C)s1 + [H]", "bond_dissociation_enthalpy_kj_per_mol": 482}
{"substituent": "acetamido", "molecule": "CC(=O)Nc1ccc(C(C)C)s1", "product": "CC(=O)Nc1c[c]c(C(C)C)s1 + [H]", "bond_dissociation_enthalpy_kj_per_mol": 482}
{"substituent": "phenyl", "molecule": "CC(C)c1ccc(-c2ccccc2)s1", "product": "CC(C)c1[c]cc(-c2ccccc2)s1 + [H]", "bond_dissociation_enthalpy_kj_per_mol": 482}
{"substituent": "H", "molecule": "2-isopropylthiophene (CC(C)c1cccs1)", "product": "CC(C)c1[c]ccs1 + [H]", "bond_dissociation_enthalpy_kj_per_mol": 482}
{"substituent": "ethynyl", "molecule": "C#Cc1ccc(C(C)C)s1", "product": "C#Cc1c[c]c(C(C)C)s1 + [H]", "bond_dissociation_enthalpy_kj_per_mol": 483}
{"substituent": "carboxy", "molecule": "CC(C)c1ccc(C(=O)O)s1", "product": "CC(C)c1[c]cc(C(=O)O)s1 + [H]", "bond_dissociation_enthalpy_kj_per_mol": 484}
{"substituent": "methylsulfonyl", "molecule": "CC(C)c1ccc(S(C)(=O)=O)s1", "product": "CC(C)c1[c]cc(S(C)(=O)=O)s1 + [H]", "bond_dissociation_enthalpy_kj_per_mol": 484}
{"substituent": "trifluoromethyl", "molecule": "CC(C)c1ccc(C(F)(F)F)s1", "product": "CC(C)c1[c]cc(C(F)(F)F)s1 + [H]", "bond_dissociation_enthalpy_kj_per_mol": 485}

{"substituent": "phenyl", "molecule": "CC(=O)CC(C)Cc1ccccc1", "product": "CC(=O)CC(C)[CH]c1ccccc1 + [H]", "bond_dissociation_enthalpy_kj_per_mol": 371}
{"substituent": "ethynyl", "molecule": "C#CCC(C)CC(C)=O", "product": "C#C[CH]C(C)CC(C)=O + [H]", "bond_dissociation_enthalpy_kj_per_mol": 377}
{"substituent": "formyl", "molecule": "CC(=O)CC(C)CC=O", "product": "CC(=O)CC(C)[CH]C=O + [H]", "bond_dissociation_enthalpy_kj_per_mol": 378}
{"substituent": "acetamido", "molecule": "CC(=O)CC(C)CNC(C)=O", "product": "CC(=O)CC(C)[CH]NC(C)=O + [H]", "bond_dissociation_enthalpy_kj_per_mol": 389}
{"substituent": "dimethylamino", "molecule": "CC(=O)CC(C)CN(C)C", "product": "CC(=O)CC(C)[CH]N(C)C + [H]", "bond_dissociation_enthalpy_kj_per_mol": 391}
{"substituent": "carbamoyl", "molecule": "CC(=O)CC(C)CC(N)=O", "product": "CC(=O)CC(C)[CH]C(N)=O + [H]", "bond_dissociation_enthalpy_kj_per_mol": 399}
{"substituent": "methoxy", "molecule": "COCC(C)CC(C)=O", "product": "CO[CH]C(C)CC(C)=O + [H]", "bond_dissociation_enthalpy_kj_per_mol": 401}
{"substituent": "nitro", "molecule": "CC(=O)CC(C)C[N+](=O)[O-]", "product": "CC(=O)CC(C)[CH][N+](=O)[O-] + [H]", "bond_dissociation_enthalpy_kj_per_mol": 411}
{"substituent": "chloro", "molecule": "CC(=O)CC(C)CCl", "product": "CC(=O)CC(C)[CH]Cl + [H]", "bond_dissociation_enthalpy_kj_per_mol": 412}
{"substituent": "ethyl", "molecule": "CCCC(C)CC(C)=O", "product": "CC[CH]C(C)CC(C)=O + [H]", "bond_dissociation_enthalpy_kj_per_mol": 414}
{"substituent": "acetoxy", "molecule": "CC(=O)CC(C)COC(C)=O", "product": "CC(=O)CC(C)[CH]OC(C)=O + [H]", "bond_dissociation_enthalpy_kj_per_mol": 415}
{"substituent": "aminomethyl", "molecule": "CC(=O)CC(C)CCN", "product": "CC(=O)CC(C)[CH]CN + [H]", "bond_dissociation_enthalpy_kj_per_mol": 420}

Oxime formation with NO

{"substituent": "nitro", "molecule": "O=C(CN[N+](=O)[O-])C[N+](=O)[O-]", "product": "O=[N+]([O-])CC(CN[N+](=O)[O-])=NO + O", "reaction_enthalpy_kj_per_mol": -64}
{"substituent": "dimethylamino", "molecule": "CN(C)CC(=O)CN[N+](=O)[O-]", "product": "CN(C)CC(CN[N+](=O)[O-])=NO + O", "reaction_enthalpy_kj_per_mol": -54}
{"substituent": "methylsulfonyl", "molecule": "CS(=O)(=O)CC(=O)CN[N+](=O)[O-]", "product": "CS(=O)(=O)CC(CN[N+](=O)[O-])=NO + O", "reaction_enthalpy_kj_per_mol": -51}
{"substituent": "H", "molecule": "CC(=O)CN[N+](=O)[O-]", "product": "CC(CN[N+](=O)[O-])=NO + O", "reaction_enthalpy_kj_per_mol": -46}
{"substituent": "tert-butyl", "molecule": "CC(C)(C)CC(=O)CN[N+](=O)[O-]", "product": "CC(C)(C)CC(CN[N+](=O)[O-])=NO + O", "reaction_enthalpy_kj_per_mol": -46}
{"substituent": "ethynyl", "molecule": "C#CCC(=O)CN[N+](=O)[O-]", "product": "C#CCC(CN[N+](=O)[O-])=NO + O", "reaction_enthalpy_kj_per_mol": -45}
{"substituent": "acetoxy", "molecule": "CC(=O)OCC(=O)CN[N+](=O)[O-]", "product": "CC(=O)OCC(CN[N+](=O)[O-])=NO + O", "reaction_enthalpy_kj_per_mol": -43}
{"substituent": "methylthio", "molecule": "CSCC(=O)CN[N+](=O)[O-]", "product": "CSCC(CN[N+](=O)[O-])=NO + O", "reaction_enthalpy_kj_per_mol": -42}